# Reaction enthalpies from bond strengths, calculated (gas phase, 298.15 K, bond dissociation enthalpies in kcal/mol, ±0.4 kcal/mol)

C=CC[SiH2]CC + hydrogen bromide, Br -> C=CBr + CC[SiH2]C; broken C-C in C=CC[SiH2]CC 99.2, Br-H in hydrogen bromide, Br 87.2; formed C-Br in C=CBr 79.8, C-H in CC[SiH2]C 101.3; ΔH 186.4 - 181.1 = 5.3 kcal/mol

C=C[SiH2]CCF + hydrogen chloride, Cl -> C=C[SiH2]CCl + fluoromethane, CF; broken C-C in C=C[SiH2]CCF 89.9, Cl-H in hydrogen chloride, Cl 103.0; formed C-Cl in C=C[SiH2]CCl 80.8, C-H in fluoromethane, CF 101.0; ΔH 192.9 - 181.8 = 11.1 kcal/mol

CC(=O)C[SiH2]F + hydrogen chloride, Cl -> chloromethane, CCl + O=CC[SiH2]F; broken C-C in CC(=O)C[SiH2]F 85.3, Cl-H in hydrogen chloride, Cl 103.0; formed C-Cl in chloromethane, CCl 83.6, C-H in O=CC[SiH2]F 89.4; ΔH 188.3 - 173.0 = 15.3 kcal/mol